Computed isomers (isolated molecules, 298.15 K)

C8H7ClN2O3 (±0.6 kcal/mol)

{"isomer": "O=N[C@H](Cl)Cc1ccc([N+](=O)[O-])cc1", "enthalpy_above_the_lowest_of_these_kcal_per_mol": 94.6}
{"isomer": "O=[N+]([O-])/C(Cc1ccc(Cl)cc1)=N/O", "enthalpy_above_the_lowest_of_these_kcal_per_mol": 83.4}
{"isomer": "O=[N+]([O-])c1ccc(/C(CCl)=N/O)cc1", "enthalpy_above_the_lowest_of_these_kcal_per_mol": 77.9}
{"isomer": "O=C(N[C@H](Cl)[N+](=O)[O-])c1ccccc1", "enthalpy_above_the_lowest_of_these_kcal_per_mol": 36.7}
{"isomer": "O=C(C[N+](=O)[O-])Nc1cccc(Cl)c1", "enthalpy_above_the_lowest_of_these_kcal_per_mol": 34.3}
{"isomer": "O=C(CCl)Nc1cccc([N+](=O)[O-])c1", "enthalpy_above_the_lowest_of_these_kcal_per_mol": 32.4}
{"isomer": "O=C(NC[N+](=O)[O-])c1cccc(Cl)c1", "enthalpy_above_the_lowest_of_these_kcal_per_mol": 32.0}
{"isomer": "C[C@](Cl)(C(=O)O)C(=O)c1cccnn1", "enthalpy_above_the_lowest_of_these_kcal_per_mol": 0.0}

C8H11N3O (±0.2 kcal/mol)

{"isomer": "C(=N/c1nnco1)/C1CCCC1", "enthalpy_above_the_lowest_of_these_kcal_per_mol": 1.5}
{"isomer": "C(=N\\c1nnco1)/C1CCCC1", "enthalpy_above_the_lowest_of_these_kcal_per_mol": 0.0}